**Calculated bond lengths and angles (gas phase, atoms numbered as in the SMILES, hydrogens last)**

NC[C@]1(CO)CCC[C@H]([N+](=O)[O-])C1

bond: length (Å)
N1-C2: 1.469
C2-C3: 1.532
C3-C4: 1.537
C4-O5: 1.410
C3-C6: 1.535
C6-C7: 1.526
C7-C8: 1.525
C8-C9: 1.521
C9-N10: 1.504
N10=O11: 1.223
N10-O12: 1.221
C9-C13: 1.519
C13-C3: 1.533

angle: value (degrees)
N1-C2-C3: 112.5
C2-C3-C4: 109.5
C2-C3-C6: 107.5
C2-C3-C13: 109.1
C4-C3-C6: 109.4
C4-C3-C13: 111.5
C6-C3-C13: 109.8
C3-C4-O5: 113.9
C3-C6-C7: 113.6
C6-C7-C8: 111.2
C7-C8-C9: 109.5
C8-C9-N10: 108.4
C8-C9-C13: 111.8
N10-C9-C13: 109.4

C=C[C@H](O/C=C\NC(C)=O)c1ccccc1

bond: length (Å)
C1=C2: 1.330
C2-C3: 1.496
C3-O4: 1.429
O4-C5: 1.372
C5=C6: 1.333
C6-N7: 1.393
N7-C8: 1.367
C8-C9: 1.508
C8=O10: 1.216
C3-C11: 1.513
C11:C12: 1.392
C12:C13: 1.390
C13:C14: 1.391
C14:C15: 1.391
C15:C16: 1.390
C16:C11: 1.393

angle: value (degrees)
C1-C2-C3: 123.3
C2-C3-O4: 106.5
C2-C3-C11: 111.1
O4-C3-C11: 111.7
C3-O4-C5: 114.3
O4-C5-C6: 119.5
C5-C6-N7: 121.8
C6-N7-C8: 122.4
N7-C8-C9: 115.3
N7-C8-O10: 122.3
C9-C8-O10: 122.4
C3-C11-C12: 119.8
C3-C11-C16: 120.7
C12-C11-C16: 119.4